Reaction enthalpies from bond strengths, calculated (isolated molecules, 298.15 K, bond dissociation enthalpies in kJ/mol, ±2 kJ/mol):

NC(=O)CSc1ccnc2ccncc12 + OO → O=C(O)CSc1ccnc2ccncc12 + NO: ΔH -80 kJ/mol
  broken: C-N in NC(=O)CSc1ccnc2ccncc12 427, O-O in OO 210
  formed: C-O in O=C(O)CSc1ccnc2ccncc12 451, N-O in NO 266

NC(=O)Cc1nn[nH]n1 + S → NC(=O)CS + c1nn[nH]n1: ΔH 39 kJ/mol
  broken: C-C in NC(=O)Cc1nn[nH]n1 468, S-H in S 380
  formed: C-S in NC(=O)CS 299, C-H in c1nn[nH]n1 510

NC(=O)Cn1ncnn1 + [H][H] → N + O=CCn1ncnn1: ΔH 33 kJ/mol
  broken: N-C in NC(=O)Cn1ncnn1 425, H-H in [H][H] 435
  formed: N-H in N 449, C-H in O=CCn1ncnn1 378